## Conformers (computed, gas phase, atoms numbered as in the SMILES, hydrogens last, ±0.1 kcal/mol)

### F[C@H](CCCl)C1CCC1

conformer: shape | energy above the lowest (kcal/mol)
1: F1-C2-C3-C4 60°; C2-C3-C4-Cl5 67°; F1-C2-C6-C7 55° | 0.00
2: F1-C2-C3-C4 60°; C2-C3-C4-Cl5 67°; F1-C2-C6-C7 -65° | 0.16
3: F1-C2-C3-C4 59°; C2-C3-C4-Cl5 179°; F1-C2-C6-C7 -66° | 0.86
4: F1-C2-C3-C4 -179°; C2-C3-C4-Cl5 -60°; F1-C2-C6-C7 -49° | 1.00
5: F1-C2-C3-C4 59°; C2-C3-C4-Cl5 178°; F1-C2-C6-C7 -65° | 1.45

### CP(C)[C@H](OC(F)(F)F)[C@@](C)(CO)c1ccccn1

1: C1-P2-C4-O5 30°; P2-C4-O5-C6 117°; C4-O5-C6-F7 70°; P2-C4-C10-C11 -59°; C4-C10-C12-O13 177°; hydrogen bond O13-H···N19 2.10 Å | 0.00
2: C1-P2-C4-O5 -92°; P2-C4-O5-C6 104°; C4-O5-C6-F7 -65°; P2-C4-C10-C11 60°; C4-C10-C12-O13 -82°; hydrogen bond O13-H···O5 2.16 Å | 0.40
3: C1-P2-C4-O5 32°; P2-C4-O5-C6 116°; C4-O5-C6-F7 -39°; P2-C4-C10-C11 65°; C4-C10-C12-O13 55° | 1.29
4: C1-P2-C4-O5 -48°; P2-C4-O5-C6 119°; C4-O5-C6-F7 -53°; P2-C4-C10-C11 61°; C4-C10-C12-O13 -83° | 1.50
5: C1-P2-C4-O5 29°; P2-C4-O5-C6 117°; C4-O5-C6-F7 -154°; P2-C4-C10-C11 -57°; C4-C10-C12-O13 -179° | 1.62

### Nc1ccc(C[C@H](N)CO)cc1

1: H13-N1-C2-C3 157°; C4-C5-C6-C7 -74°; C5-C6-C7-N8 -62°; C6-C7-N8-H20 47°; C6-C7-C9-O10 64°; hydrogen bond O10-H···N8 2.22 Å | 0.00
2: H13-N1-C2-C3 156°; C4-C5-C6-C7 103°; C5-C6-C7-N8 -61°; C6-C7-N8-H20 -50°; C6-C7-C9-O10 -179°; hydrogen bond O10-H···N8 2.20 Å | 0.02
3: H13-N1-C2-C3 156°; C4-C5-C6-C7 -95°; C5-C6-C7-N8 180°; C6-C7-N8-H20 47°; C6-C7-C9-O10 61°; hydrogen bond O10-H···N8 2.25 Å | 0.34
4: H13-N1-C2-C3 -26°; C4-C5-C6-C7 -90°; C5-C6-C7-N8 57°; C6-C7-N8-H20 70°; C6-C7-C9-O10 -176°; hydrogen bond O10-H···N8 2.20 Å | 0.63
5: H13-N1-C2-C3 27°; C4-C5-C6-C7 96°; C5-C6-C7-N8 -63°; C6-C7-N8-H20 -178°; C6-C7-C9-O10 -177° | 1.44